Calculated conformers (isolated molecules, atoms numbered as in the SMILES, hydrogens last, machine-learned potential, ±0.004 eV)

CC(=O)N[C@@H](Oc1cc[nH]n1)[C@H](O)C(C)(C)CF:

conformer  shape                                                                                                                          ΔE (eV)
1          C1-C2-N4-C5 173°; C2-N4-C5-O6 123°; N4-C5-O6-C7 -76°; C5-O6-C7-C8 0°; N4-C5-C12-O13 -50°                                       0.000
2          C1-C2-N4-C5 -177°; C2-N4-C5-O6 82°; N4-C5-O6-C7 48°; C5-O6-C7-C8 -153°; N4-C5-C12-O13 -40°; hydrogen bond O13-H···N11 1.93 Å   0.036
3          C1-C2-N4-C5 -179°; C2-N4-C5-O6 106°; N4-C5-O6-C7 54°; C5-O6-C7-C8 -179°; N4-C5-C12-O13 -169°; hydrogen bond N4-H···N11 2.24 Å  0.058
4          C1-C2-N4-C5 11°; C2-N4-C5-O6 69°; N4-C5-O6-C7 47°; C5-O6-C7-C8 -151°; N4-C5-C12-O13 -46°; hydrogen bond O13-H···N11 1.82 Å     0.086
5          C1-C2-N4-C5 15°; C2-N4-C5-O6 85°; N4-C5-O6-C7 -115°; C5-O6-C7-C8 164°; N4-C5-C12-O13 -64°                                      0.095

CCOc1ccc(NC)c2coc(C(=O)O)c12:

conformer  shape                                                                                              ΔE (eV)
1          C1-C2-O3-C4 179°; C2-O3-C4-C5 1°; C6-C7-N8-C9 11°; O12-C13-C14-O15 1°; C13-C14-O16-H30 0°          0.000
2          C1-C2-O3-C4 179°; C2-O3-C4-C5 1°; C6-C7-N8-C9 119°; O12-C13-C14-O15 1°; C13-C14-O16-H30 1°         0.119
3          C1-C2-O3-C4 79°; C2-O3-C4-C5 -90°; C6-C7-N8-C9 12°; O12-C13-C14-O15 9°; C13-C14-O16-H30 0°         0.140
4          C1-C2-O3-C4 78°; C2-O3-C4-C5 4°; C6-C7-N8-C9 118°; O12-C13-C14-O15 1°; C13-C14-O16-H30 0°          0.181
5          C1-C2-O3-C4 177°; C2-O3-C4-C5 97°; C6-C7-N8-C9 -11°; O12-C13-C14-O15 -172°; C13-C14-O16-H30 -179°  0.182

N[C@@H](CO[C@@H]1COCC[C@@H]2CC[C@@H]21)n1ccc(O)n1:

conformer  shape                                                                                           ΔE (eV)
1          H20-N1-C2-C3 172°; N1-C2-C3-O4 -175°; C2-C3-O4-C5 -176°; C3-O4-C5-C6 -144°; N1-C2-N14-C15 148°  0.000
2          H20-N1-C2-C3 -58°; N1-C2-C3-O4 56°; C2-C3-O4-C5 -172°; C3-O4-C5-C6 -68°; N1-C2-N14-C15 -126°    0.034
3          H20-N1-C2-C3 176°; N1-C2-C3-O4 176°; C2-C3-O4-C5 80°; C3-O4-C5-C6 -149°; N1-C2-N14-C15 130°     0.111
4          H20-N1-C2-C3 174°; N1-C2-C3-O4 -72°; C2-C3-O4-C5 154°; C3-O4-C5-C6 -165°; N1-C2-N14-C15 120°    0.169
5          H20-N1-C2-C3 166°; N1-C2-C3-O4 -62°; C2-C3-O4-C5 -93°; C3-O4-C5-C6 -79°; N1-C2-N14-C15 103°     0.188

N[C@@H](CO[C@H]1COCC[C@@H]2CC[C@@H]21)n1ccc(O)n1:

conformer  shape                                                                                        ΔE (eV)
1          H20-N1-C2-C3 -178°; N1-C2-C3-O4 60°; C2-C3-O4-C5 166°; C3-O4-C5-C6 84°; N1-C2-N14-C15 159°   0.000
2          H20-N1-C2-C3 -175°; N1-C2-C3-O4 57°; C2-C3-O4-C5 139°; C3-O4-C5-C6 74°; N1-C2-N14-C15 -26°   0.040
3          H20-N1-C2-C3 44°; N1-C2-C3-O4 -62°; C2-C3-O4-C5 -172°; C3-O4-C5-C6 174°; N1-C2-N14-C15 -30°  0.064
4          H20-N1-C2-C3 174°; N1-C2-C3-O4 -73°; C2-C3-O4-C5 98°; C3-O4-C5-C6 80°; N1-C2-N14-C15 129°    0.103